Relaxed molecules: calculated positions (pm); atoms in the order of the SMILES, hydrogens last

CS(=O)(=O)/C=C/c1cccc(C(F)(F)F)c1:

atom x y z
C1 -342.7 219.3 158.9
S2 -323.7 44.5 143.0
O3 -404.6 1.2 32.8
O4 -340.7 -13.1 273.0
C5 -155.0 25.5 98.8
C6 -123.4 -20.4 -22.5
C7 11.2 -48.9 -72.6
C8 25.1 -95.3 -203.5
C9 150.7 -123.8 -256.2
C10 264.0 -105.9 -178.5
C11 250.6 -59.5 -47.7
C12 374.1 -44.4 36.3
F13 472.4 16.2 -31.5
F14 421.7 -163.3 75.4
F15 351.7 27.3 146.7
C16 125.9 -31.4 5.3
H17 -444.8 235.0 193.1
H18 -272.2 256.2 233.0
H19 -327.0 265.8 62.0
H20 -84.5 47.2 177.9
H21 -205.6 -39.8 -90.7
H22 -63.4 -109.2 -264.1
H23 159.8 -159.7 -357.6
H24 362.2 -127.4 -218.4
H25 118.4 4.0 107.1

CSC[C@](N)(O)P(C)C:

atom x y z
C1 -15.2 -99.5 318.6
S2 -145.1 6.4 252.1
C3 -60.3 81.5 111.4
C4 -59.0 -3.2 -16.3
N5 -187.8 -56.6 -54.9
O6 26.9 -113.1 10.2
P7 -0.8 105.1 -159.6
C8 168.9 143.5 -101.4
C9 39.9 -26.9 -280.2
H10 -54.4 -141.9 410.8
H11 73.1 -40.2 341.7
H12 10.5 -178.3 248.8
H13 41.5 106.1 141.5
H14 -113.3 174.6 91.2
H15 -235.9 -89.9 28.3
H16 -245.1 14.9 -97.8
H17 1.7 -180.9 -53.2
H18 167.4 223.8 -28.0
H19 216.3 55.1 -58.4
H20 227.5 177.5 -186.8
H21 -50.9 -80.1 -308.2
H22 81.5 19.3 -369.8
H23 112.8 -97.2 -240.0